Computed proton affinities (isolated molecules, 298.15 K, ±0.6 kcal/mol)

CC(=O)CC=CC(C=O)C(C)(C)C

ion formed: atom; proton affinity (kcal/mol)
- CC(=[OH+])CC=CC(C=O)C(C)(C)C: O; 216.1
- CC(=O)CC=CC(C=[OH+])C(C)(C)C: O; 215.6

CC(=O)NC=CC(C=O)C(C)=O

- CC(=O)C(C=O)C=CNC(C)=[OH+]: O; 215.6
- CC(=O)NC=CC(C=O)C(C)=[OH+]: O; 211.2

CC(=O)NC=CC(C=O)c1ccc(C#N)cc1

- CC(=[OH+])NC=CC(C=O)c1ccc(C#N)cc1: O; 213.2
- CC(=O)NC=CC(C=O)c1ccc(C#[NH+])cc1: N; 194.9